**Bonds broken and formed (computed, isolated molecules, 298.15 K, bond dissociation enthalpies in kJ/mol, machine-learned potential, ±2 kJ/mol)**

CC(=O)OCCC(C)O + CCl (chloromethane) → C (methane) + CC(=O)OCC(Cl)C(C)O; broken H-C in CC(=O)OCCC(C)O 424.7, C-Cl in CCl (chloromethane) 349.7; formed H-C in C (methane) 438.0, C-Cl in CC(=O)OCC(Cl)C(C)O 350.8; ΔH 774.4 - 788.8 = -14.4 kJ/mol